# Enthalpies of homolysis (computed, isolated molecules, 298.15 K, ±0.4 kcal/mol)

## C=C(C)C1C=C1CN

bond: radicals formed; enthalpy of homolysis (kcal/mol)
C-C: C=[C]C1C=C1CN + methyl radical ([CH3]); 98.9
C-C: C=[C]C + NCC1=C[CH]1; 99.7
C-C: C=C(C)C1[C]=C1 + [CH2]N; 90.0
C-N: [CH2]C1=CC1C(=C)C + amino radical ([NH2]); 71.1
C-H: [CH]=C(C)C1C=C1CN + hydrogen atom ([H]); 112.5
C-H: [CH2]C(=C)C1C=C1CN + hydrogen atom ([H]); 88.0
C-H: C=C(C)[C]1C=C1CN + hydrogen atom ([H]); 90.0
C-H: C=C(C)C1[C]=C1CN + hydrogen atom ([H]); 105.6
C-H: C=C(C)C1C=C1[CH]N + hydrogen atom ([H]); 77.8
N-H: C=C(C)C1C=C1C[NH] + hydrogen atom ([H]); 101.2

## C=CC1=CC1C=C

C-C: vinyl radical ([CH]=C) + C=CC1[C]=C1; 113.0
C-C: C=CC1=C[CH]1 + vinyl radical ([CH]=C); 101.1
C-H: [CH]=CC1=CC1C=C + hydrogen atom ([H]); 112.9
C-H: C=[C]C1=CC1C=C + hydrogen atom ([H]); 107.2
C-H: C=CC1=[C]C1C=C + hydrogen atom ([H]); 105.7
C-H: C=C[C]1C=C1C=C + hydrogen atom ([H]); 86.7
C-H: C=[C]C1C=C1C=C + hydrogen atom ([H]); 108.9
C-H: [CH]=CC1C=C1C=C + hydrogen atom ([H]); 111.4

## C=CC1=CC1[Si](C)(C)C

C-C: vinyl radical ([CH]=C) + C[Si](C)(C)C1[C]=C1; 116.0
C-Si: C=CC1=C[CH]1 + C[Si](C)C; 87.7
C-Si: C=CC1=CC1[Si](C)C + methyl radical ([CH3]); 91.9
C-H: [CH]=CC1=CC1[Si](C)(C)C + hydrogen atom ([H]); 113.0
C-H: C=[C]C1=CC1[Si](C)(C)C + hydrogen atom ([H]); 97.4
C-H: C=CC1=[C]C1[Si](C)(C)C + hydrogen atom ([H]); 107.6
C-H: C=CC1=C[C]1[Si](C)(C)C + hydrogen atom ([H]); 84.7
C-H: [CH2][Si](C)(C)C1C=C1C=C + hydrogen atom ([H]); 101.0

## C=CC1C=C1

C-C: vinyl radical ([CH]=C) + [CH]1C=C1; 103.1
C-H: [CH]=CC1C=C1 + hydrogen atom ([H]); 111.5
C-H: C=[C]C1C=C1 + hydrogen atom ([H]); 108.9
C-H: C=C[C]1C=C1 + hydrogen atom ([H]); 89.9
C-H: C=CC1[C]=C1 + hydrogen atom ([H]); 105.9